Computed conformers (gas phase, atoms numbered as in the SMILES, hydrogens last, machine-learned potential, ±0.1 kcal/mol)

**CCOc1cc(C(C)(C)CC(F)F)ccn1**

conformer,shape,energy above the lowest (kcal/mol)
1,C1-C2-O3-C4 178°; C2-O3-C4-C5 -179°; C5-C6-C7-C8 -122°; C6-C7-C10-C11 -56°; C7-C10-C11-F12 -72°,0.00
2,C1-C2-O3-C4 180°; C2-O3-C4-C5 179°; C5-C6-C7-C8 -121°; C6-C7-C10-C11 -58°; C7-C10-C11-F12 -74°,0.00
3,C1-C2-O3-C4 -82°; C2-O3-C4-C5 178°; C5-C6-C7-C8 -122°; C6-C7-C10-C11 -57°; C7-C10-C11-F12 -74°,0.43
4,C1-C2-O3-C4 179°; C2-O3-C4-C5 -180°; C5-C6-C7-C8 -2°; C6-C7-C10-C11 69°; C7-C10-C11-F12 178°,1.36
5,C1-C2-O3-C4 179°; C2-O3-C4-C5 -179°; C5-C6-C7-C8 -129°; C6-C7-C10-C11 176°; C7-C10-C11-F12 -170°,1.61

**CCOc1cc([C@](C)(N)CO)cc(S(C)(=O)=O)c1S(C)(=O)=O**

conformer,shape,energy above the lowest (kcal/mol)
1,C1-C2-O3-C4 62°; C2-O3-C4-C5 37°; C5-C6-C7-C8 -111°; C6-C7-N9-H32 -42°; C6-C7-C10-O11 176°; hydrogen bond O11-H···N9 2.15 Å,0.00
2,C1-C2-O3-C4 -174°; C2-O3-C4-C5 -68°; C5-C6-C7-C8 -118°; C6-C7-N9-H32 84°; C6-C7-C10-O11 66°,0.04
3,C1-C2-O3-C4 -62°; C2-O3-C4-C5 -38°; C5-C6-C7-C8 -75°; C6-C7-N9-H32 -77°; C6-C7-C10-O11 62°,0.96
4,C1-C2-O3-C4 -174°; C2-O3-C4-C5 -67°; C5-C6-C7-C8 -109°; C6-C7-N9-H32 -61°; C6-C7-C10-O11 60°,1.05
5,C1-C2-O3-C4 173°; C2-O3-C4-C5 68°; C5-C6-C7-C8 75°; C6-C7-N9-H32 71°; C6-C7-C10-O11 -67°,3.32